## Geometry and vibrations (calculated, gas phase, Å, at the energy minimum)

### CN(C)CN(C=O)CCCl, C6H13ClN2O

Vibrational wavenumbers, cm⁻¹: 42, 61, 64, 107, 118, 196, 248, 260, 295, 315, 328, 354, 387, 432, 467, 531, 680, 745, 820, 873, 936, 1012, 1028, 1038, 1055, 1069, 1072, 1124, 1179, 1184, 1234, 1245, 1306, 1312, 1316, 1353, 1397, 1424, 1428, 1443, 1464, 1476, 1486, 1489, 1495, 1500, 1511, 1514, 1521, 1743, 2944, 2947, 2952, 2995, 3059, 3082, 3089, 3092, 3100, 3130, 3130, 3135, 3171
Zero-point energy: 123.7 kcal/mol
Entropy at 298.15 K (vibrations below 60 cm^-1 counted as 60): 450.1 J/(mol K)
Rotational constants (GHz): 1.373, 0.755, 0.545

23
CN(C)CN(C=O)CCCl C6H13ClN2O
H -2.43 0.35 2.15
H 2.05 0.82 1.35
C 2.09 0.44 0.32
H -0.34 -0.93 2.69
C 1.15 0.81 -2.65
H 1.49 -1.04 -1.69
H 2.14 1.23 -2.45
C -2.45 -0.21 1.20
O 3.14 0.18 -0.24
N 0.87 0.31 -0.25
H -3.03 -1.11 1.36
C -0.45 -1.43 1.72
Cl -0.01 2.18 -2.67
H 1.13 0.37 -3.64
H 0.53 -1.71 1.36
H -0.96 1.29 -0.12
H -2.94 0.40 0.45
C -0.34 0.62 0.47
H -0.23 -0.58 -1.75
C 0.79 -0.21 -1.60
H -0.05 1.14 1.39
N -1.12 -0.58 0.75
H -1.04 -2.33 1.87

### CN(C)CN(C=O)CS(C)(=O)=O, C6H14N2O3S

Vibrational wavenumbers, cm⁻¹: 41, 49, 62, 91, 116, 159, 193, 216, 245, 248, 274, 302, 334, 349, 350, 384, 418, 446, 463, 488, 543, 698, 724, 798, 874, 917, 942, 971, 1001, 1031, 1045, 1061, 1073, 1125, 1158, 1184, 1189, 1237, 1307, 1314, 1320, 1324, 1358, 1375, 1422, 1429, 1436, 1445, 1451, 1458, 1467, 1477, 1496, 1501, 1511, 1518, 1522, 1745, 2949, 2954, 2960, 3011, 3068, 3077, 3086, 3088, 3107, 3132, 3135, 3152, 3173, 3188
Zero-point energy: 135.5 kcal/mol
Entropy at 298.15 K (vibrations below 60 cm^-1 counted as 60): 489.4 J/(mol K)
Rotational constants (GHz): 1.219, 0.559, 0.439

26
CN(C)CN(C=O)CS(C)(=O)=O C6H14N2O3S
S 2.54 -0.12 0.59
H -1.52 -2.60 1.19
H -2.74 -1.36 -1.98
H -1.09 2.33 -0.10
O 1.95 -0.58 1.82
C 1.25 -0.02 -0.64
C -0.93 -0.14 0.54
C -0.12 1.96 -0.46
N 0.07 0.64 -0.16
N -1.50 -1.15 -0.32
H -1.68 0.57 0.92
H -0.46 -0.63 1.39
C -2.38 -0.57 -1.32
C -2.20 -2.15 0.47
O 0.69 2.65 -1.04
H -1.83 0.15 -1.92
H 3.86 1.51 1.55
H -3.06 -1.73 1.02
C 3.05 1.56 0.82
H -3.25 -0.07 -0.87
H 1.02 -1.06 -0.88
H 1.65 0.50 -1.51
H 3.40 1.96 -0.12
H -2.57 -2.93 -0.19
O 3.62 -0.85 -0.01
H 2.22 2.14 1.21